Bond lengths and angles (calculated, gas phase, atoms numbered as in the SMILES, hydrogens last)

C=C[C@@H]([SiH3])O/C=C\[C@@H]1CO1:

bond,length (Å)
C1=C2,1.332
C2-C3,1.496
C3-Si4,1.896
C3-O5,1.428
O5-C6,1.364
C6=C7,1.333
C7-C8,1.470
C8-C9,1.465
C9-O10,1.426
O10-C8,1.440

angle,value (degrees)
C1-C2-C3,124.8
C2-C3-Si4,111.4
C2-C3-O5,113.0
Si4-C3-O5,105.5
C3-O5-C6,114.9
O5-C6-C7,121.7
C6-C7-C8,123.6
C7-C8-C9,121.3
C7-C8-O10,115.6
C9-C8-O10,58.8
C8-C9-O10,59.7
C9-O10-C8,61.5

C=C[C@@H]([SiH3])O/C=C\[C@H]1CO1:

bond,length (Å)
C1=C2,1.332
C2-C3,1.496
C3-Si4,1.897
C3-O5,1.428
O5-C6,1.364
C6=C7,1.333
C7-C8,1.470
C8-C9,1.465
C9-O10,1.425
O10-C8,1.439

angle,value (degrees)
C1-C2-C3,124.7
C2-C3-Si4,111.1
C2-C3-O5,112.9
Si4-C3-O5,105.7
C3-O5-C6,114.5
O5-C6-C7,121.9
C6-C7-C8,124.0
C7-C8-C9,121.1
C7-C8-O10,115.6
C9-C8-O10,58.8
C8-C9-O10,59.7
C9-O10-C8,61.5

CN(C)[C@@]1(P(C)C)[C@@H](/C(C#N)=N/c2nnns2)CC[C@H]1C(=O)O:

bond,length (Å)
C1-N2,1.460
N2-C3,1.460
N2-C4,1.477
C4-P5,1.896
P5-C6,1.843
P5-C7,1.840
C4-C8,1.581
C8-C9,1.507
C9-C10,1.452
C10#N11,1.158
C9=N12,1.279
N12-C13,1.384
C13:N14,1.312
N14:N15,1.354
N15:N16,1.275
N16:S17,1.687
C8-C18,1.532
C18-C19,1.524
C19-C20,1.528
C20-C21,1.506
C21=O22,1.203
C21-O23,1.350
C20-C4,1.575
S17:C13,1.701

angle,value (degrees)
C1-N2-C3,108.8
C1-N2-C4,119.4
C3-N2-C4,116.8
N2-C4-P5,110.5
N2-C4-C8,107.9
N2-C4-C20,116.4
P5-C4-C8,112.6
P5-C4-C20,106.9
C8-C4-C20,102.4
C4-P5-C6,101.1
C4-P5-C7,103.2
C6-P5-C7,96.4
C4-C8-C9,109.9
C4-C8-C18,107.6

CN(C)[C@@]1(P(C)C)[C@@H](C(=O)O)CC[C@@H]1/C(C#N)=N/c1nnns1:

bond,length (Å)
C1-N2,1.463
N2-C3,1.455
N2-C4,1.455
C4-P5,1.923
P5-C6,1.832
P5-C7,1.842
C4-C8,1.568
C8-C9,1.506
C9=O10,1.206
C9-O11,1.349
C8-C12,1.537
C12-C13,1.543
C13-C14,1.532
C14-C15,1.498
C15-C16,1.455
C16#N17,1.158
C15=N18,1.280
N18-C19,1.383
C19:N20,1.312
N20:N21,1.353
N21:N22,1.275
N22:S23,1.687
C14-C4,1.565
S23:C19,1.700

angle,value (degrees)
C1-N2-C3,108.1
C1-N2-C4,119.0
C3-N2-C4,114.4
N2-C4-P5,113.4
N2-C4-C8,118.8
N2-C4-C14,112.9
P5-C4-C8,105.8
P5-C4-C14,103.8
C8-C4-C14,100.3
C4-P5-C6,103.3
C4-P5-C7,105.8
C6-P5-C7,102.4
C4-C8-C9,112.2
C4-C8-C12,103.4

CP(C)c1c(C[Si](C)(C)C[Si](C)(C)C)ncn1C(N)=O:

bond,length (Å)
C1-P2,1.832
P2-C3,1.831
P2-C4,1.810
C4:C5,1.380
C5-C6,1.487
C6-Si7,1.895
Si7-C8,1.874
Si7-C9,1.864
Si7-C10,1.870
C10-Si11,1.880
Si11-C12,1.870
Si11-C13,1.866
Si11-C14,1.873
C5:N15,1.381
N15:C16,1.305
C16:N17,1.364
N17-C18,1.432
C18-N19,1.343
C18=O20,1.210
N17:C4,1.416

angle,value (degrees)
C1-P2-C3,102.4
C1-P2-C4,102.9
C3-P2-C4,102.8
P2-C4-C5,131.6
P2-C4-N17,124.3
C5-C4-N17,104.2
C4-C5-C6,129.9
C4-C5-N15,111.0
C6-C5-N15,119.1
C5-C6-Si7,116.9
C6-Si7-C8,104.5
C6-Si7-C9,109.9
C6-Si7-C10,113.5
C8-Si7-C9,108.5

C#CC/C=N\CC(C)C:

bond,length (Å)
C1#C2,1.205
C2-C3,1.459
C3-C4,1.523
C4=N5,1.268
N5-C6,1.452
C6-C7,1.527
C7-C8,1.522
C7-C9,1.523

angle,value (degrees)
C1-C2-C3,178.1
C2-C3-C4,111.7
C3-C4-N5,127.2
C4-N5-C6,120.2
N5-C6-C7,110.5
C6-C7-C8,109.9
C6-C7-C9,111.0
C8-C7-C9,110.9